Conformers (calculated, isolated molecules, atoms numbered as in the SMILES, hydrogens last, ±0.1 kcal/mol)

**CP(C)[C@@H](c1ccccc1)c1ccc(Cl)cc1**

conformer: shape | energy above the lowest (kcal/mol)
1: C1-P2-C4-C5 168°; P2-C4-C5-C6 -141°; P2-C4-C11-C12 112° | 0.00
2: C1-P2-C4-C5 53°; P2-C4-C5-C6 -93°; P2-C4-C11-C12 -2° | 1.50
3: C1-P2-C4-C5 -85°; P2-C4-C5-C6 10°; P2-C4-C11-C12 -87° | 1.60

**CC(=O)C[SiH2]C1CC1**

1: C1-C2-C4-Si5 97°; C2-C4-Si5-C6 -55°; C4-Si5-C6-C7 81° | 0.00
2: C1-C2-C4-Si5 95°; C2-C4-Si5-C6 65°; C4-Si5-C6-C7 87° | 0.10
3: C1-C2-C4-Si5 86°; C2-C4-Si5-C6 53°; C4-Si5-C6-C7 -152° | 0.21
4: C1-C2-C4-Si5 85°; C2-C4-Si5-C6 64°; C4-Si5-C6-C7 -52° | 0.44